Bonds broken and formed, computed (isolated molecules, 298.15 K, bond dissociation enthalpies in kJ/mol, machine-learned potential, ±2 kJ/mol)

C=C(C)CC(=O)C(=O)CCC#N + F (hydrogen fluoride) -> C=C(C)CC(=O)F + N#CCCC=O
Broken: C-C in C=C(C)CC(=O)C(=O)CCC#N 310.8, F-H in F (hydrogen fluoride) 570.3
Formed: C-F in C=C(C)CC(=O)F 506.8, C-H in N#CCCC=O 377.7
ΔH = 881.1 - 884.5 = -3.4 kJ/mol